Calculated tautomers (gas phase, 298.15 K, ±0.5 kcal/mol):

{"tautomer_a": "CC(O)=NC(C)CS(C)(=O)=O", "tautomer_b": "CC(=O)NC(C)CS(C)(=O)=O", "delta_h_a_to_b_kcal_per_mol": -11.4, "delta_g_a_to_b_kcal_per_mol": -12.2, "b_at_equilibrium": ">99"}
{"tautomer_a": "C=C(O)NC(C)CS(C)(=O)=O", "tautomer_b": "CC(=O)NC(C)CS(C)(=O)=O", "delta_h_a_to_b_kcal_per_mol": -24.1, "delta_g_a_to_b_kcal_per_mol": -25.9, "b_at_equilibrium": ">99"}
{"tautomer_a": "CC(=O)NC(C)C=[N+]([O-])O", "tautomer_b": "CC(=O)NC(C)C[N+](=O)[O-]", "delta_h_a_to_b_kcal_per_mol": -12.2, "delta_g_a_to_b_kcal_per_mol": -12.1, "b_at_equilibrium": ">99"}
{"tautomer_a": "CC(O)=NC(C)C[N+](=O)[O-]", "tautomer_b": "CC(=O)NC(C)C[N+](=O)[O-]", "delta_h_a_to_b_kcal_per_mol": -11.8, "delta_g_a_to_b_kcal_per_mol": -11.9, "b_at_equilibrium": ">99"}
{"tautomer_a": "C=C(O)NC(C)C=[N+]([O-])O", "tautomer_b": "CC(=O)NC(C)C[N+](=O)[O-]", "delta_h_a_to_b_kcal_per_mol": -37.3, "delta_g_a_to_b_kcal_per_mol": -38.6, "b_at_equilibrium": ">99"}
{"tautomer_a": "C=C(O)NC(C)C[N+](=O)[O-]", "tautomer_b": "CC(=O)NC(C)C[N+](=O)[O-]", "delta_h_a_to_b_kcal_per_mol": -25.2, "delta_g_a_to_b_kcal_per_mol": -26.0, "b_at_equilibrium": ">99"}
{"tautomer_a": "CC(O)=NCC(C)C#N", "tautomer_b": "CC(=O)NCC(C)C#N", "delta_h_a_to_b_kcal_per_mol": -13.6, "delta_g_a_to_b_kcal_per_mol": -13.8, "b_at_equilibrium": ">99"}
{"tautomer_a": "C=C(O)NCC(C)C#N", "tautomer_b": "CC(=O)NCC(C)C#N", "delta_h_a_to_b_kcal_per_mol": -25.5, "delta_g_a_to_b_kcal_per_mol": -26.4, "b_at_equilibrium": ">99"}
{"tautomer_a": "CC(=O)NCC(C)=C(C)O", "tautomer_b": "CC(=O)NCC(C)C(C)=O", "delta_h_a_to_b_kcal_per_mol": -7.9, "delta_g_a_to_b_kcal_per_mol": -8.8, "b_at_equilibrium": ">99"}
{"tautomer_a": "C=C(O)NCC(C)C(=C)O", "tautomer_b": "CC(=O)NCC(C)C(C)=O", "delta_h_a_to_b_kcal_per_mol": -37.2, "delta_g_a_to_b_kcal_per_mol": -38.4, "b_at_equilibrium": ">99"}
{"tautomer_a": "C=C(O)NCC(C)C(C)=O", "tautomer_b": "CC(=O)NCC(C)C(C)=O", "delta_h_a_to_b_kcal_per_mol": -25.9, "delta_g_a_to_b_kcal_per_mol": -27.5, "b_at_equilibrium": ">99"}
{"tautomer_a": "C=C(O)NCC(C)=C(C)O", "tautomer_b": "CC(=O)NCC(C)C(C)=O", "delta_h_a_to_b_kcal_per_mol": -35.5, "delta_g_a_to_b_kcal_per_mol": -36.5, "b_at_equilibrium": ">99"}
{"tautomer_a": "C=C(O)NCC(C)C(F)(F)F", "tautomer_b": "CC(=O)NCC(C)C(F)(F)F", "delta_h_a_to_b_kcal_per_mol": -25.2, "delta_g_a_to_b_kcal_per_mol": -26.1, "b_at_equilibrium": ">99"}
{"tautomer_a": "CC(O)=NCC(C)C(F)(F)F", "tautomer_b": "CC(=O)NCC(C)C(F)(F)F", "delta_h_a_to_b_kcal_per_mol": -12.9, "delta_g_a_to_b_kcal_per_mol": -12.8, "b_at_equilibrium": ">99"}
{"tautomer_a": "C=C(O)NCC(C)C(=N)O", "tautomer_b": "CC(=O)NCC(C)C(N)=O", "delta_h_a_to_b_kcal_per_mol": -38.4, "delta_g_a_to_b_kcal_per_mol": -40.6, "b_at_equilibrium": ">99"}
{"tautomer_a": "CC(=O)NCC(C)=C(N)O", "tautomer_b": "CC(=O)NCC(C)C(N)=O", "delta_h_a_to_b_kcal_per_mol": -22.2, "delta_g_a_to_b_kcal_per_mol": -23.3, "b_at_equilibrium": ">99"}
{"tautomer_a": "CC(=O)NCC(C)C(=N)O", "tautomer_b": "CC(=O)NCC(C)C(N)=O", "delta_h_a_to_b_kcal_per_mol": -12.8, "delta_g_a_to_b_kcal_per_mol": -13.4, "b_at_equilibrium": ">99"}
{"tautomer_a": "C=C(O)NCC(C)=C(N)O", "tautomer_b": "CC(=O)NCC(C)C(N)=O", "delta_h_a_to_b_kcal_per_mol": -47.5, "delta_g_a_to_b_kcal_per_mol": -48.9, "b_at_equilibrium": ">99"}
{"tautomer_a": "CC(O)=NCC(C)C1CC1", "tautomer_b": "CC(=O)NCC(C)C1CC1", "delta_h_a_to_b_kcal_per_mol": -13.2, "delta_g_a_to_b_kcal_per_mol": -13.7, "b_at_equilibrium": ">99"}
{"tautomer_a": "C=C(O)NCC(C)C1CC1", "tautomer_b": "CC(=O)NCC(C)C1CC1", "delta_h_a_to_b_kcal_per_mol": -24.4, "delta_g_a_to_b_kcal_per_mol": -25.3, "b_at_equilibrium": ">99"}
{"tautomer_a": "CC(=CO)CN=C(C)O", "tautomer_b": "CC(=O)NCC(C)C=O", "delta_h_a_to_b_kcal_per_mol": -19.2, "delta_g_a_to_b_kcal_per_mol": -19.9, "b_at_equilibrium": ">99"}
{"tautomer_a": "C=C(O)NCC(C)C=O", "tautomer_b": "CC(=O)NCC(C)C=O", "delta_h_a_to_b_kcal_per_mol": -26.5, "delta_g_a_to_b_kcal_per_mol": -28.3, "b_at_equilibrium": ">99"}
{"tautomer_a": "CC(O)=NCC(C)C=O", "tautomer_b": "CC(=O)NCC(C)C=O", "delta_h_a_to_b_kcal_per_mol": -14.7, "delta_g_a_to_b_kcal_per_mol": -14.6, "b_at_equilibrium": ">99"}
{"tautomer_a": "C=C(O)NCC(C)=CO", "tautomer_b": "CC(=O)NCC(C)C=O", "delta_h_a_to_b_kcal_per_mol": -32.1, "delta_g_a_to_b_kcal_per_mol": -33.4, "b_at_equilibrium": ">99"}
{"tautomer_a": "C=C(O)NCC(C)CN", "tautomer_b": "CC(=O)NCC(C)CN", "delta_h_a_to_b_kcal_per_mol": -27.5, "delta_g_a_to_b_kcal_per_mol": -27.3, "b_at_equilibrium": ">99"}
{"tautomer_a": "CC(O)=NCC(C)CN", "tautomer_b": "CC(=O)NCC(C)CN", "delta_h_a_to_b_kcal_per_mol": -14.4, "delta_g_a_to_b_kcal_per_mol": -15.8, "b_at_equilibrium": ">99"}
{"tautomer_a": "C=C(O)NCC(C)Cl", "tautomer_b": "CC(=O)NCC(C)Cl", "delta_h_a_to_b_kcal_per_mol": -25.3, "delta_g_a_to_b_kcal_per_mol": -26.2, "b_at_equilibrium": ">99"}
{"tautomer_a": "CC(O)=NCC(C)Cl", "tautomer_b": "CC(=O)NCC(C)Cl", "delta_h_a_to_b_kcal_per_mol": -13.6, "delta_g_a_to_b_kcal_per_mol": -14.1, "b_at_equilibrium": ">99"}
{"tautomer_a": "CC(O)=NCC(C)O", "tautomer_b": "CC(=O)NCC(C)O", "delta_h_a_to_b_kcal_per_mol": -12.6, "delta_g_a_to_b_kcal_per_mol": -12.3, "b_at_equilibrium": ">99"}
{"tautomer_a": "C=C(O)NCC(C)O", "tautomer_b": "CC(=O)NCC(C)O", "delta_h_a_to_b_kcal_per_mol": -25.1, "delta_g_a_to_b_kcal_per_mol": -25.5, "b_at_equilibrium": ">99"}
{"tautomer_a": "C=C(O)NCC(C)OO", "tautomer_b": "CC(=O)NCC(C)OO", "delta_h_a_to_b_kcal_per_mol": -29.1, "delta_g_a_to_b_kcal_per_mol": -29.9, "b_at_equilibrium": ">99"}
{"tautomer_a": "CC(O)=NCC(C)OO", "tautomer_b": "CC(=O)NCC(C)OO", "delta_h_a_to_b_kcal_per_mol": -16.5, "delta_g_a_to_b_kcal_per_mol": -16.5, "b_at_equilibrium": ">99"}